Computed bonds broken and formed (isolated molecules, 298.15 K, bond dissociation enthalpies in kcal/mol, from a machine-learned potential, ±0.4 kcal/mol)

C=COCCO + hydrogen ([H][H]) → C=COCC + water (O); broken C-O in C=COCCO 95.9, H-H in hydrogen ([H][H]) 104.1; formed C-H in C=COCC 102.7, O-H in water (O) 118.6; ΔH 200.0 - 221.3 = -21.3 kcal/mol